Bond dissociation enthalpy by substituent, computed (isolated molecules, 298.15 K, from a machine-learned potential, ±2 kJ/mol)

substituent	molecule	product	bond dissociation enthalpy (kJ/mol)
mercapto	CC(CS)OC(=O)CB(O)O	C[CH]CS + [O]C(=O)CB(O)O	378.0
chloromethyl	CC(CCCl)OC(=O)CB(O)O	C[CH]CCCl + [O]C(=O)CB(O)O	385.4
dimethylamino	CC(CN(C)C)OC(=O)CB(O)O	C[CH]CN(C)C + [O]C(=O)CB(O)O	386.4
H	CC(C)OC(=O)CB(O)O	C[CH]C + [O]C(=O)CB(O)O	386.8
ethynyl	C#CCC(C)OC(=O)CB(O)O	C#CC[CH]C + [O]C(=O)CB(O)O	387.7
cyclobutyl	CC(CC1CCC1)OC(=O)CB(O)O	C[CH]CC1CCC1 + [O]C(=O)CB(O)O	388.9
phenoxy	CC(COc1ccccc1)OC(=O)CB(O)O	C[CH]COc1ccccc1 + [O]C(=O)CB(O)O	389.7
acetamido	CC(=O)NCC(C)OC(=O)CB(O)O	C[CH]CNC(C)=O + [O]C(=O)CB(O)O	390.7